Bonds broken and formed (computed, gas phase, 298.15 K, bond dissociation enthalpies in kJ/mol, from a machine-learned potential, ±2 kJ/mol)

C=CCC1OC1C + OO → C=CCC1OC1O + CO
Broken: C-C in C=CCC1OC1C 404, O-O in OO 210
Formed: C-O in C=CCC1OC1O 441, C-O in CO 384
ΔH = 614 - 825 = -211 kJ/mol